**Geometry and vibrations (computed, isolated molecules, Å, at the energy minimum)**

O=C1O[C@H](Cl)C[C@H]1[N+](=O)[O-], C4H4ClNO4

14
C4H4ClNO4
O 1.6114 -1.6226 -1.0349
O 0.9105 0.4670 -1.4870
C 0.1646 1.4608 -0.8219
O -1.4668 -2.0167 0.1161
C -0.7264 0.7239 0.1685
C 0.9960 -0.6595 -0.7208
Cl 1.2739 2.5750 0.0286
N -0.5682 -1.6918 0.8746
O -0.2075 -2.3006 1.8649
H -1.0296 1.3476 1.0015
H 0.8290 -0.2344 1.3863
C 0.1693 -0.4354 0.5477
H -0.3573 2.0477 -1.5661
H -1.5989 0.3390 -0.3575

Harmonic vibrations (cm^-1): 42, 67, 99, 165, 226, 347, 386, 441, 502, 538, 666, 705, 714, 767, 800, 860, 964, 988, 1029, 1067, 1103, 1153, 1210, 1271, 1298, 1315, 1350, 1374, 1398, 1490, 1629, 1889, 3090, 3142, 3173, 3175
Zero-point energy: 242 kJ/mol
Entropy at 298.15 K (vibrations below 60 cm^-1 counted as 60): 394.4 J/(mol K)
Rotational constants (GHz): 2.212, 0.767, 0.687

O=C1O[C@H](Cl)C[C@@H]1[N+](=O)[O-], C4H4ClNO4

14
C4H4ClNO4
O 1.6700 2.4910 -0.0404
H 1.3593 -1.3016 -0.6030
Cl -1.1731 -2.8086 0.7308
H -0.9040 -1.8006 -1.3385
C 0.5702 -0.8388 -0.0192
C -0.7977 -1.4437 -0.3182
O -1.7369 1.8217 0.1503
O -1.7515 -0.4114 -0.0999
C 0.3363 0.6225 -0.3347
H 0.5478 0.9048 -1.3624
N 1.1189 1.5631 0.5234
H 0.7836 -0.9419 1.0425
C -1.1547 0.8077 -0.0514
O 1.1316 1.3358 1.7208

Harmonic vibrations (cm^-1): 42, 53, 102, 166, 257, 294, 346, 437, 518, 534, 613, 697, 708, 783, 831, 866, 975, 980, 1039, 1086, 1107, 1172, 1213, 1268, 1315, 1334, 1359, 1371, 1395, 1495, 1632, 1883, 3097, 3118, 3131, 3167
Zero-point energy: 242 kJ/mol
Entropy at 298.15 K (vibrations below 60 cm^-1 counted as 60): 396.4 J/(mol K)
Rotational constants (GHz): 2.306, 0.729, 0.631